Reaction enthalpies from bond strengths, calculated (isolated molecules, 298.15 K, bond dissociation enthalpies in kcal/mol, ±0.5 kcal/mol):

CSCN(C)C(=O)CN + chloromethane (CCl) → methylamine (CN) + CSCN(C)C(=O)CCl; broken N-C in CSCN(C)C(=O)CN 82.9, C-Cl in chloromethane (CCl) 83.6; formed N-C in methylamine (CN) 84.2, C-Cl in CSCN(C)C(=O)CCl 78.5; ΔH 166.5 - 162.7 = 3.8 kcal/mol

Fc1nccc(S)n1 + methane (C) → methanethiol (CS) + Fc1ncccn1; broken S-C in Fc1nccc(S)n1 86.4, C-H in methane (C) 104.7; formed S-C in methanethiol (CS) 74.4, C-H in Fc1ncccn1 108.0; ΔH 191.1 - 182.4 = 8.7 kcal/mol

CCCCCCCCl + chloromethane (CCl) → methane (C) + CCCCC(Cl)CCCl; broken H-C in CCCCCCCCl 99.4, C-Cl in chloromethane (CCl) 83.6; formed H-C in methane (C) 104.7, C-Cl in CCCCC(Cl)CCCl 86.5; ΔH 183.0 - 191.2 = -8.2 kcal/mol

C=CCC(C)CC#N + hydrogen bromide (Br) → C=CCBr + CCCC#N; broken C-C in C=CCC(C)CC#N 75.9, Br-H in hydrogen bromide (Br) 87.2; formed C-Br in C=CCBr 56.1, C-H in CCCC#N 100.2; ΔH 163.1 - 156.3 = 6.8 kcal/mol

NCC#CCS + water (O) → OCC#CCS + ammonia (N); broken C-N in NCC#CCS 73.3, O-H in water (O) 118.6; formed C-O in OCC#CCS 80.3, N-H in ammonia (N) 107.2; ΔH 191.9 - 187.5 = 4.4 kcal/mol